## Calculated vibrations of Cc1nnccc1[Si](C)(C)C/C=N\O, C9H15N3OSi (gas phase, harmonic)

Harmonic vibrations (cm^-1): 35, 46, 66, 98, 110, 117, 130, 150, 180, 194, 205, 221, 234, 254, 291, 336, 359, 399, 418, 427, 517, 534, 592, 631, 656, 690, 700, 704, 753, 767, 786, 814, 843, 857, 868, 873, 901, 924, 992, 1003, 1008, 1048, 1061, 1116, 1154, 1172, 1194, 1217, 1257, 1291, 1296, 1334, 1378, 1382, 1406, 1448, 1448, 1462, 1464, 1469, 1477, 1491, 1501, 1571, 1604, 1699, 3028, 3032, 3046, 3048, 3109, 3111, 3114, 3115, 3118, 3130, 3152, 3176, 3179, 3195, 3839
Zero-point energy: 6.324 eV
Entropy at 298.15 K (vibrations below 60 cm^-1 counted as 60): 532.4 J/(mol K)
Rotational constants (GHz): 0.760, 0.532, 0.466